# Electron affinities of radicals (computed, isolated molecules, 298.15 K, ±0.03 eV)

radical                              anion                                 electron affinity (eV)
NC[C](N)C(=O)NCS                     NC[C-](N)C(=O)NCS                     1.325
NCC(N)C(=O)[N]CS                     NCC(N)C(=O)[N-]CS                     3.326
NCC(N)C(=O)NC[S]                     NCC(N)C(=O)NC[S-]                     2.523
[NH]Cc1cccc(C=CCC2CC2)c1             [NH-]Cc1cccc(C=CCC2CC2)c1             1.054
[CH2]S(=O)CC(=O)CC(O)c1ccccc1        [CH2-]S(=O)CC(=O)CC(O)c1ccccc1        2.322
CS(=O)[CH]C(=O)CC(O)c1ccccc1         CS(=O)[CH-]C(=O)CC(O)c1ccccc1         3.065
CS(=O)CC(=O)[CH]C(O)c1ccccc1         CS(=O)CC(=O)[CH-]C(O)c1ccccc1         2.865
CS(=O)CC(=O)CC([O])c1ccccc1          CS(=O)CC(=O)CC([O-])c1ccccc1          3.067
[O]c1ccccc1OCC1CCC2OC2CC1            [O-]c1ccccc1OCC1CCC2OC2CC1            2.376
CC1(C([NH])=O)OCCO1                  CC1(C([NH-])=O)OCCO1                  3.077
[CH2]C(=O)NCNC(=O)c1cccc(S)c1        [CH2-]C(=O)NCNC(=O)c1cccc(S)c1        2.115
CC(=O)[N]CNC(=O)c1cccc(S)c1          CC(=O)[N-]CNC(=O)c1cccc(S)c1          3.360
CC(=O)NC[N]C(=O)c1cccc(S)c1          CC(=O)NC[N-]C(=O)c1cccc(S)c1          3.499
CC(=O)NCNC(=O)c1cccc([S])c1          CC(=O)NCNC(=O)c1cccc([S-])c1          2.723
[CH2]C(=O)Nc1c[nH]c2cc(C(=O)O)ccc12  [CH2-]C(=O)Nc1c[nH]c2cc(C(=O)O)ccc12  1.945
CC(=O)[N]c1c[nH]c2cc(C(=O)O)ccc12    CC(=O)[N-]c1c[nH]c2cc(C(=O)O)ccc12    2.586
CC(=O)NC1=C[N]c2cc(C(=O)O)ccc21      CC(=O)Nc1c[n-]c2cc(C(=O)O)ccc12       2.934
CC(=O)Nc1c[nH]c2cc(C([O])=O)ccc12    CC(=O)Nc1c[nH]c2cc(C(=O)[O-])ccc12    3.620